Calculated geometry and vibrations (gas phase, Å, at the energy minimum):

**CS[C@H]1CC[C@@H](OC(C)=O)CC1, C9H16O2S**

28
CS[C@H]1CC[C@@H](OC(C)=O)CC1 C9H16O2S
C -0.9235 2.7276 2.9957
S -0.0337 1.1631 2.9471
C -0.7477 0.4277 1.4537
C -0.3187 1.1403 0.1755
C -0.9010 0.4531 -1.0575
C -0.5292 -1.0202 -1.1072
O 0.9053 -1.1622 -1.2405
C 1.4032 -1.0297 -2.4831
C 2.8951 -1.1878 -2.4779
O 0.7291 -0.8143 -3.4581
C -0.9058 -1.7328 0.1779
C -0.3312 -1.0395 1.4105
H -1.9986 2.5559 3.0090
H -0.6599 3.3703 2.1595
H -0.6359 3.2219 3.9203
H -1.8372 0.4844 1.5552
H 0.7725 1.1317 0.1272
H -0.6318 2.1848 0.1951
H -1.9927 0.5171 -1.0379
H -0.5685 0.9426 -1.9720
H -0.9912 -1.4959 -1.9707
H 3.3408 -0.4167 -1.8526
H 3.2694 -1.1080 -3.4920
H 3.1617 -2.1525 -2.0518
H -0.5687 -2.7686 0.1321
H -1.9970 -1.7478 0.2400
H 0.7595 -1.0976 1.3864
H -0.6643 -1.5470 2.3160

Vibrational wavenumbers, cm⁻¹: 41, 50, 60, 73, 104, 141, 173, 186, 221, 229, 311, 313, 382, 388, 435, 447, 488, 607, 637, 671, 741, 782, 789, 852, 881, 915, 925, 951, 973, 977, 985, 1029, 1045, 1059, 1072, 1093, 1102, 1133, 1188, 1210, 1218, 1284, 1287, 1306, 1327, 1356, 1369, 1375, 1378, 1387, 1398, 1404, 1418, 1477, 1479, 1481, 1487, 1488, 1493, 1494, 1505, 1794, 3006, 3032, 3037, 3042, 3042, 3044, 3065, 3089, 3091, 3095, 3096, 3104, 3129, 3140, 3144, 3181
Zero-point energy: 151.8 kcal/mol
Entropy at 298.15 K (vibrations below 60 cm^-1 counted as 60): 486.2 J/(mol K)
Rotational constants (GHz): 1.681, 0.387, 0.381

**CS[C@H]1CC[C@H](S)CC1, C7H14S2**

23
CS[C@H]1CC[C@H](S)CC1 C7H14S2
C 3.4693 0.3241 -0.6544
S 2.1135 1.5090 -0.6612
C 0.7970 0.4960 0.0605
C -0.3726 1.4141 0.3997
C -1.5200 0.6241 1.0265
C -1.9723 -0.5044 0.1103
S -3.2762 -1.5266 0.8609
C -0.8041 -1.4235 -0.2280
C 0.3391 -0.6307 -0.8585
H 3.2788 -0.5116 -1.3232
H 3.6529 -0.0409 0.3546
H 4.3523 0.8545 -1.0024
H 1.1893 0.0688 0.9896
H -0.0428 2.2017 1.0779
H -0.7168 1.9016 -0.5175
H -2.3578 1.2890 1.2429
H -1.1998 0.1927 1.9784
H -2.3664 -0.0843 -0.8177
H -4.1545 -0.5380 1.0641
H -1.1321 -2.2148 -0.9034
H -0.4576 -1.9060 0.6909
H 0.0125 -0.1930 -1.8054
H 1.1684 -1.3018 -1.0846

Vibrational wavenumbers, cm⁻¹: 55, 76, 150, 166, 200, 219, 230, 243, 275, 331, 396, 438, 463, 478, 736, 751, 798, 804, 864, 878, 911, 925, 968, 974, 1003, 1026, 1043, 1075, 1116, 1120, 1176, 1207, 1241, 1254, 1299, 1304, 1322, 1338, 1358, 1376, 1379, 1385, 1393, 1477, 1485, 1489, 1494, 1497, 1505, 2700, 3012, 3024, 3026, 3032, 3035, 3043, 3046, 3081, 3085, 3088, 3091, 3129, 3145
Zero-point energy: 124.7 kcal/mol
Entropy at 298.15 K (vibrations below 60 cm^-1 counted as 60): 425.1 J/(mol K)
Rotational constants (GHz): 3.339, 0.512, 0.465

**Cl[C@H]1CC[C@H](C2CC2)CC1, C9H15Cl**

25
Cl[C@H]1CC[C@H](C2CC2)CC1 C9H15Cl
Cl -3.0332 2.9597 0.0142
C -1.8008 1.7360 0.4744
C -2.1800 0.3808 -0.0909
C -1.1321 -0.6583 0.3001
C 0.2697 -0.2535 -0.1504
C 1.2939 -1.2746 0.2670
C 1.5059 -2.5008 -0.5717
C 2.5597 -1.4252 -0.5244
C 0.6159 1.1329 0.3882
C -0.4298 2.1750 -0.0023
H -1.8248 1.7058 1.5639
H -3.1683 0.0924 0.2661
H -2.2375 0.4638 -1.1792
H -1.1286 -0.7812 1.3884
H -1.3912 -1.6295 -0.1245
H 0.2734 -0.2032 -1.2470
H 1.3842 -1.4095 1.3388
H 0.9216 -2.5864 -1.4768
H 1.7129 -3.4356 -0.0741
H 3.4762 -1.6376 0.0040
H 2.6731 -0.8009 -1.3992
H 1.5993 1.4369 0.0264
H 0.6852 1.0768 1.4800
H -0.4601 2.2860 -1.0890
H -0.1845 3.1501 0.4177

Vibrational wavenumbers, cm⁻¹: 67, 80, 147, 197, 230, 258, 259, 350, 418, 424, 456, 478, 514, 757, 783, 801, 831, 839, 877, 909, 911, 936, 980, 995, 1017, 1039, 1049, 1074, 1076, 1109, 1125, 1138, 1180, 1195, 1202, 1225, 1239, 1246, 1281, 1298, 1316, 1325, 1335, 1380, 1382, 1389, 1390, 1438, 1473, 1486, 1492, 1497, 1507, 1519, 2988, 3013, 3018, 3038, 3039, 3070, 3076, 3079, 3096, 3103, 3138, 3139, 3145, 3225, 3238
Zero-point energy: 140.6 kcal/mol
Entropy at 298.15 K (vibrations below 60 cm^-1 counted as 60): 408.5 J/(mol K)
Rotational constants (GHz): 3.410, 0.503, 0.460

**Cl[C@H]1CC[C@@H](Cc2ccccc2)CC1, C13H17Cl**

31
Cl[C@H]1CC[C@@H](Cc2ccccc2)CC1 C13H17Cl
Cl 2.0920 3.3764 -1.6115
C 2.6633 1.6781 -1.3789
C 2.3100 1.2034 0.0207
C 0.8103 1.0065 0.2076
C 0.2322 0.0689 -0.8492
C -1.2775 -0.1235 -0.6778
C -1.6447 -0.7876 0.6203
C -2.1568 -0.0576 1.6913
C -2.4562 -0.6777 2.9009
C -2.2468 -2.0426 3.0556
C -1.7379 -2.7833 1.9931
C -1.4408 -2.1585 0.7881
C 0.5549 0.5899 -2.2472
C 2.0534 0.7828 -2.4445
H 3.7414 1.7405 -1.5026
H 2.7077 1.8998 0.7582
H 2.8201 0.2460 0.1686
H 0.3055 1.9745 0.1390
H 0.6165 0.6140 1.2066
H 0.7122 -0.9112 -0.7319
H -1.6496 -0.7251 -1.5109
H -1.7659 0.8521 -0.7445
H -2.3229 1.0061 1.5767
H -2.8539 -0.0942 3.7195
H -2.4808 -2.5266 3.9931
H -1.5770 -3.8469 2.1025
H -1.0504 -2.7408 -0.0377
H 0.0421 1.5428 -2.4027
H 0.1745 -0.1037 -2.9999
H 2.5556 -0.1870 -2.3684
H 2.2694 1.1844 -3.4340

Vibrational wavenumbers, cm⁻¹: 30, 40, 61, 91, 189, 202, 227, 275, 339, 344, 360, 411, 420, 446, 471, 530, 592, 595, 629, 712, 726, 761, 792, 810, 831, 859, 876, 912, 926, 943, 950, 983, 987, 1004, 1019, 1050, 1053, 1076, 1095, 1101, 1113, 1120, 1170, 1176, 1182, 1198, 1212, 1235, 1256, 1289, 1305, 1314, 1333, 1342, 1356, 1361, 1372, 1384, 1395, 1397, 1409, 1476, 1486, 1488, 1488, 1493, 1504, 1533, 1632, 1654, 2989, 3018, 3023, 3024, 3030, 3033, 3071, 3078, 3086, 3093, 3094, 3105, 3164, 3170, 3184, 3193, 3206
Zero-point energy: 170.1 kcal/mol
Entropy at 298.15 K (vibrations below 60 cm^-1 counted as 60): 466.9 J/(mol K)
Rotational constants (GHz): 1.542, 0.270, 0.257

**Cl[C@H]1CC[C@H](Cc2ccccc2)CC1, C13H17Cl**

31
Cl[C@H]1CC[C@H](Cc2ccccc2)CC1 C13H17Cl
Cl 1.5839 4.4958 -1.5971
C 0.5134 3.0732 -1.3547
C 1.3435 1.8061 -1.2850
C 0.4385 0.5962 -1.0643
C -0.4188 0.7524 0.1885
C -1.3448 -0.4492 0.4002
C -0.5990 -1.7343 0.6344
C 0.0464 -1.9578 1.8522
C 0.7748 -3.1203 2.0716
C 0.8697 -4.0833 1.0715
C 0.2295 -3.8743 -0.1439
C -0.4984 -2.7073 -0.3580
C -1.2209 2.0486 0.1154
C -0.3213 3.2629 -0.1029
H -0.1309 3.0505 -2.2339
H 1.9266 1.6937 -2.1985
H 2.0501 1.8994 -0.4566
H 1.0432 -0.3090 -0.9983
H -0.2233 0.4720 -1.9292
H 0.2544 0.8172 1.0521
H -1.9935 -0.5534 -0.4735
H -1.9934 -0.2438 1.2557
H -0.0276 -1.2144 2.6364
H 1.2651 -3.2771 3.0223
H 1.4330 -4.9898 1.2414
H 0.2947 -4.6183 -0.9255
H -0.9955 -2.5504 -1.3069
H -1.9405 1.9737 -0.7072
H -1.8020 2.1808 1.0302
H -0.9107 4.1758 -0.1840
H 0.3538 3.3846 0.7476

Vibrational wavenumbers, cm⁻¹: 32, 46, 50, 102, 181, 220, 232, 236, 286, 346, 364, 402, 411, 440, 460, 484, 567, 596, 629, 711, 754, 770, 801, 817, 834, 859, 883, 914, 928, 936, 983, 987, 995, 1004, 1019, 1039, 1050, 1077, 1081, 1101, 1123, 1130, 1171, 1173, 1197, 1199, 1234, 1237, 1255, 1283, 1304, 1310, 1331, 1335, 1343, 1356, 1371, 1382, 1389, 1393, 1406, 1484, 1486, 1491, 1493, 1498, 1508, 1533, 1632, 1654, 2995, 3006, 3014, 3024, 3038, 3040, 3067, 3070, 3073, 3083, 3097, 3103, 3166, 3170, 3185, 3194, 3207
Zero-point energy: 169.9 kcal/mol
Entropy at 298.15 K (vibrations below 60 cm^-1 counted as 60): 469.4 J/(mol K)
Rotational constants (GHz): 1.603, 0.241, 0.231

**FC(F)(F)[C@H]1CC[C@@H](Cc2ccccc2)CC1, C14H17F3**

34
FC(F)(F)[C@H]1CC[C@@H](Cc2ccccc2)CC1 C14H17F3
F 3.6797 2.4560 -1.5455
C 2.3761 2.6710 -1.7734
F 2.2429 3.9738 -2.0608
F 2.0581 1.9924 -2.8861
C 1.5276 2.2682 -0.5943
C 0.0537 2.5830 -0.8418
C -0.7812 2.1904 0.3742
C -0.6081 0.7199 0.7592
C -1.2806 -0.2114 -0.2624
C -1.2570 -1.6537 0.1632
C -2.0852 -2.0968 1.1961
C -2.0465 -3.4176 1.6255
C -1.1737 -4.3210 1.0264
C -0.3463 -3.8935 -0.0048
C -0.3902 -2.5691 -0.4310
C 0.8763 0.4081 0.9595
C 1.7267 0.7936 -0.2480
H 1.8854 2.8797 0.2398
H -0.0718 3.6445 -1.0527
H -0.2848 2.0396 -1.7262
H -0.4793 2.8134 1.2211
H -1.8345 2.4048 0.1836
H -1.1156 0.5579 1.7146
H -0.8041 -0.1173 -1.2393
H -2.3162 0.1153 -0.3860
H -2.7713 -1.4006 1.6627
H -2.6994 -3.7435 2.4234
H -1.1439 -5.3493 1.3576
H 0.3321 -4.5890 -0.4789
H 0.2547 -2.2433 -1.2378
H 1.2325 0.9634 1.8318
H 1.0109 -0.6509 1.1830
H 1.4547 0.1847 -1.1132
H 2.7781 0.5971 -0.0397

Vibrational wavenumbers, cm⁻¹: 23, 35, 50, 73, 94, 165, 174, 199, 247, 290, 331, 341, 358, 396, 401, 411, 459, 460, 502, 562, 574, 582, 623, 630, 706, 712, 751, 802, 806, 827, 837, 859, 906, 914, 926, 949, 962, 984, 987, 1005, 1019, 1027, 1050, 1059, 1092, 1104, 1114, 1123, 1153, 1172, 1176, 1186, 1199, 1216, 1235, 1237, 1277, 1295, 1308, 1315, 1334, 1336, 1356, 1368, 1372, 1382, 1387, 1398, 1401, 1432, 1486, 1488, 1492, 1500, 1506, 1516, 1533, 1632, 1654, 3018, 3023, 3032, 3035, 3036, 3046, 3051, 3073, 3084, 3085, 3098, 3103, 3165, 3167, 3184, 3194, 3206
Zero-point energy: 179.3 kcal/mol
Entropy at 298.15 K (vibrations below 60 cm^-1 counted as 60): 509.7 J/(mol K)
Rotational constants (GHz): 1.119, 0.209, 0.193